## Heats of reaction, calculated (isolated molecules, 298.15 K, machine-learned potential, ±0.9 kcal/mol)

reaction: ΔH (kcal/mol) | Gibbs energy of reaction (kcal/mol)
C=CC(CC(=O)O)NCCc1ccc(F)cc1 -> C=CC(CC(=O)O)NC=Cc1ccc(F)cc1 + hydrogen ([H][H]): 22.0 | 13.6
C=CC(CC(=O)O)NC=Cc1ccc(F)c([N+](=O)[O-])c1 + water (O) -> C=CC(CC(=O)O)NC=Cc1ccc(F)cc1 + nitric acid (O[N+](=O)[O-]): 23.3 | 22.0
CC(O)C(CC(=O)O)NC=Cc1ccc(F)cc1 -> C=CC(CC(=O)O)NC=Cc1ccc(F)cc1 + water (O): 14.5 | 2.8
C=CC(CC(=O)O)NC(Cl)Cc1ccc(F)cc1 -> C=CC(CC(=O)O)NC=Cc1ccc(F)cc1 + hydrogen chloride (Cl): 10.4 | -0.5
COc1ccc(C=CNC(CC(=O)O)C(C)O)cc1 -> C=CC(CC(=O)O)NC=Cc1ccc(OC)cc1 + water (O): 13.6 | 1.9
COc1ccc(C=CNC(CCBr)CC(=O)O)cc1 -> C=CC(CC(=O)O)NC=Cc1ccc(OC)cc1 + hydrogen bromide (Br): 17.1 | 6.3
CCC(CC(=O)O)NC=Cc1ccc(OC)cc1 -> C=CC(CC(=O)O)NC=Cc1ccc(OC)cc1 + hydrogen ([H][H]): 30.5 | 21.9
C=CCNC=Cc1ccc(OC)cc1 + propionic acid (CCC(=O)O) -> C=CC(CC(=O)O)NC=Cc1ccc(OC)cc1 + methane (C): -5.0 | -2.0